Calculated positions (Å), relaxed molecules. Atoms in the order of the SMILES, hydrogens last

NCC=C=CC(=O)O

atom x y z
N1 -2.27 -1.29 -0.56
C2 -1.35 -0.51 -1.37
C3 0.11 -0.72 -1.03
C4 0.85 0.20 -0.49
C5 1.57 1.14 0.08
C6 1.62 1.33 1.54
O7 2.28 2.19 2.08
O8 0.86 0.46 2.23
H9 -2.10 -1.12 0.42
H10 -2.12 -2.28 -0.71
H11 -1.52 -0.76 -2.42
H12 -1.59 0.55 -1.25
H13 0.53 -1.71 -1.21
H14 2.17 1.83 -0.50
H15 0.97 0.69 3.16

NC(=O)/C=C\COO

atom x y z
N1 0.76 1.79 1.22
C2 0.35 1.34 0.02
O3 -0.50 1.91 -0.64
C4 1.11 0.15 -0.50
C5 0.69 -1.11 -0.51
C6 -0.61 -1.64 0.04
O7 -1.55 -0.65 0.36
O8 -2.15 -0.23 -0.89
H9 0.26 2.56 1.63
H10 1.37 1.24 1.80
H11 2.08 0.39 -0.92
H12 1.34 -1.86 -0.94
H13 -0.42 -2.16 0.99
H14 -1.04 -2.35 -0.65
H15 -1.69 0.62 -1.02

N#Cc1ccc([C@@H]2C=CCC[C@@H]2CF)cc1

atom x y z
N1 -0.28 2.63 5.33
C2 -0.09 2.06 4.34
C3 0.15 1.35 3.12
C4 0.18 2.04 1.91
C5 0.41 1.35 0.72
C6 0.62 -0.03 0.72
C7 0.84 -0.80 -0.56
C8 1.64 -0.01 -1.56
C9 1.13 0.50 -2.68
C10 -0.31 0.36 -3.08
C11 -1.18 -0.15 -1.94
C12 -0.48 -1.29 -1.21
C13 -1.42 -1.95 -0.24
F14 -0.79 -3.03 0.38
C15 0.60 -0.70 1.95
C16 0.37 -0.03 3.14
H17 0.02 3.11 1.90
H18 0.45 1.90 -0.21
H19 1.41 -1.69 -0.29
H20 2.68 0.14 -1.33
H21 1.78 1.03 -3.36
H22 -0.39 -0.32 -3.93
H23 -0.68 1.32 -3.44
H24 -1.37 0.66 -1.23
H25 -2.15 -0.48 -2.32
H26 -0.19 -2.04 -1.96
H27 -2.30 -2.35 -0.76
H28 -1.74 -1.27 0.54
H29 0.76 -1.77 1.96
H30 0.36 -0.56 4.08

C=CCc1ccc(OC)cc1

atom x y z
C1 0.27 -1.66 2.76
C2 -0.22 -0.52 3.25
C3 -0.52 0.72 2.45
C4 -0.18 0.62 0.99
C5 1.10 0.91 0.53
C6 1.43 0.78 -0.81
C7 0.48 0.33 -1.72
O8 0.90 0.23 -3.01
C9 -0.05 -0.24 -3.95
C10 -0.81 0.03 -1.28
C11 -1.12 0.18 0.07
H12 0.51 -1.76 1.71
H13 0.45 -2.51 3.40
H14 -0.45 -0.46 4.31
H15 0.04 1.55 2.90
H16 -1.57 0.97 2.57
H17 1.85 1.25 1.23
H18 2.43 1.01 -1.17
H19 0.47 -0.27 -4.91
H20 -0.90 0.44 -4.03
H21 -0.41 -1.24 -3.70
H22 -1.57 -0.31 -1.97
H23 -2.12 -0.06 0.40